# Bond strengths of CC(O)C(O)OC(F)(F)F (computed, gas phase, 298.15 K, from a machine-learned potential, ±0.5 kcal/mol)

bond: radicals formed, bond dissociation enthalpy (kcal/mol)
- C-F: CC(O)C(O)O[C](F)F + [F], 127.3
- O-H: CC([O])C(O)OC(F)(F)F + [H], 108.1
- O-H: CC(O)C([O])OC(F)(F)F + [H], 107.1
- C-H: [CH2]C(O)C(O)OC(F)(F)F + [H], 103.0
- C-O: CC(O)[CH]O + [O]C(F)(F)F, 103.0
- C-O: CC(O)[CH]OC(F)(F)F + [OH], 102.9
- C-O: CC(O)C([O])O + F[C](F)F, 101.9
- C-H: CC(O)[C](O)OC(F)(F)F + [H], 99.5
- C-O: C[CH]C(O)OC(F)(F)F + [OH], 97.8
- C-H: C[C](O)C(O)OC(F)(F)F + [H], 94.9
- C-C: C[CH]O + O[CH]OC(F)(F)F, 90.0
- C-C: [CH3] + O[CH]C(O)OC(F)(F)F, 89.5